Proton affinities (computed, isolated molecules, 298.15 K, from a machine-learned potential, ±0.7 kcal/mol):

**C=CC(OC=Cc1ccc(Cl)cc1)OC(F)(F)F**

{"ion_formed": "C=CC(OC(F)(F)F)[OH+]C=Cc1ccc(Cl)cc1", "atom": "O", "proton_affinity_kcal_per_mol": 182.9}

**C=CC(OC=Cc1ccc(N)cc1)C(C)(C)C**

{"ion_formed": "C=CC(OC=Cc1ccc([NH3+])cc1)C(C)(C)C", "atom": "N", "proton_affinity_kcal_per_mol": 216.7}
{"ion_formed": "C=CC([OH+]C=Cc1ccc(N)cc1)C(C)(C)C", "atom": "O", "proton_affinity_kcal_per_mol": 202.5}

**C=CC(OC=Cc1ccc(OC)cc1)C1CCC1**

{"ion_formed": "C=CC([OH+]C=Cc1ccc(OC)cc1)C1CCC1", "atom": "O", "proton_affinity_kcal_per_mol": 203.8}
{"ion_formed": "C=CC(OC=Cc1ccc([OH+]C)cc1)C1CCC1", "atom": "O", "proton_affinity_kcal_per_mol": 193.1}